# Proton affinities, computed (isolated molecules, 298.15 K, ±0.4 kcal/mol)

## COC(O)CN1CC1

ion formed        atom  proton affinity (kcal/mol)
COC(O)C[NH+]1CC1  N     227.8

## CC(=O)CC(=O)CF

ion formed          atom  proton affinity (kcal/mol)
CC(=[OH+])CC(=O)CF  O     202.0

## C=CCC1CCN1

ion formed       atom  proton affinity (kcal/mol)
C=CCC1CC[NH2+]1  N     230.4

## CCC(C)OS(C)(=O)=O

ion formed             atom  proton affinity (kcal/mol)
CCC(C)OS(C)(=O)=[OH+]  O     194.1
CCC(C)[OH+]S(C)(=O)=O  O     181.8

## CC(C#N)=CF

ion formed      atom  proton affinity (kcal/mol)
CC(C#[NH+])=CF  N     187.8

## COC(=O)C(C)O

ion formed        atom  proton affinity (kcal/mol)
COC(=[OH+])C(C)O  O     201.0
C[OH+]C(=O)C(C)O  O     182.2